# Reaction thermochemistry (computed, isolated molecules, 298.15 K, ±3 kJ/mol)

reaction	type	heat of reaction (kJ/mol)	ΔG (kJ/mol)	log10 K
O=C(O)CC=Cc1cccc(O)c1 + O (water) → O=C(O)CC(O)Cc1cccc(O)c1	addition of water to the C=C bond	-48.2	2.1	-0.4
O=C(O)CC=Cc1cccc(O)c1 + Br (hydrogen bromide) → O=C(O)CC(Br)Cc1cccc(O)c1	addition of hydrogen bromide to the C=C bond	-64.7	-16.6	2.9
O=C(O)CC=Cc1cccc(O)c1 + ClCl (chlorine) → O=C(O)C(Cl)C=Cc1cccc(O)c1 + Cl (hydrogen chloride)	chlorination of a saturated carbon	-105.7	-102.6	18.0
O=C(O)CC=Cc1cccc(O)c1 + CO (methanol) → COC(=O)CC=Cc1cccc(O)c1 + O (water)	esterification with methanol	-20.6	-14.7	2.6